Calculated positions (Å), relaxed molecules. Atoms in no particular order

atom x y z
H1 -2.80 0.95 2.48
C2 1.84 -0.60 0.32
C3 -2.20 1.40 0.44
H4 2.33 1.09 -0.85
C5 0.27 1.28 -0.21
H6 3.90 -0.65 -0.23
H7 1.95 -1.69 -1.99
C8 3.03 -2.57 -0.63
C9 -0.88 0.64 0.54
C10 1.57 0.57 -0.28
H11 3.50 -1.59 1.22
H12 3.97 -3.10 -0.65
H13 -4.13 1.40 1.41
H14 -1.01 -0.39 0.19
C15 -2.78 1.30 -0.97
H16 2.27 -3.23 -0.19
H17 1.07 -1.10 0.88
C18 -3.19 0.86 1.46
C19 3.15 -1.30 0.22
H20 -1.99 2.45 0.66
O21 2.72 -2.27 -1.98
H22 -3.39 -0.20 1.28
H23 -2.99 0.26 -1.22
H24 -0.57 0.56 1.59
O25 0.16 2.37 -0.75
H26 -3.71 1.86 -1.03
H27 -2.09 1.70 -1.71

SMILES: CC(C)CC(=O)/C=C/CCO

atom x y z
H1 -0.84 -1.59 -2.06
N2 -1.82 -0.19 0.02
F3 1.65 -2.32 -2.18
Cl4 1.85 0.75 2.21
H5 -1.29 2.03 0.80
F6 0.69 -2.52 -0.23
C7 -0.72 -0.02 -0.60
H8 1.84 -0.97 -0.72
H9 0.36 2.71 0.69
H10 -2.30 -1.01 -0.33
H11 -0.43 0.17 2.20
C12 1.08 -1.62 -1.17
C13 0.11 1.11 2.11
C14 -0.23 1.80 0.81
H15 -0.14 1.76 2.95
O16 0.11 1.00 -0.32
C17 -0.12 -0.87 -1.69
H18 0.20 -0.23 -2.51

SMILES: N=C(CC(F)F)OCCCl

atom x y z
C1 -0.68 -2.19 0.99
F2 0.94 -5.21 0.47
H3 1.38 3.65 -3.98
C4 0.70 3.12 -3.32
F5 -0.37 -4.18 -0.90
H6 2.53 2.28 0.05
H7 -0.26 -1.71 0.11
H8 0.61 -1.36 2.41
C9 0.77 2.17 -1.16
C10 -0.55 1.74 -1.25
H11 -0.80 0.55 3.08
C12 1.50 1.93 0.00
C13 0.92 1.26 1.06
H14 -0.93 -1.91 3.08
H15 -2.10 0.01 2.03
C16 0.48 -4.03 0.11
H17 0.37 2.20 -3.81
Cl18 -2.42 -2.40 0.65
O19 1.43 2.84 -2.14
C20 -1.01 0.04 2.14
H21 -1.14 1.92 -2.13
F22 1.51 -3.30 -0.35
C23 -0.47 -1.38 2.24
H24 -2.15 0.72 -0.25
H25 -0.16 3.75 -3.11
C26 -1.12 1.06 -0.17
O27 -0.09 -3.46 1.19
C28 -0.41 0.81 1.00
H29 1.50 1.08 1.96

SMILES: COc1ccc(CC[C@H](Cl)OC(F)(F)F)cc1

atom x y z
H1 -1.62 -1.82 1.00
H2 1.77 3.07 0.67
C3 2.28 1.04 0.16
H4 -2.41 0.11 0.10
C5 1.74 -0.17 -0.26
H6 -1.34 -3.44 0.33
H7 -0.04 -2.62 1.23
C8 1.41 2.10 0.34
S9 -0.31 -1.81 -1.03
H10 3.33 1.16 0.34
C11 -0.43 0.87 -0.28
H12 -2.12 0.58 -1.56
N13 0.09 2.03 0.13
H14 2.37 -1.04 -0.41
C15 -0.88 -2.48 0.55
C16 0.37 -0.27 -0.48
H17 -2.31 1.83 -0.32
C18 -1.91 0.85 -0.53

SMILES: CSc1cccnc1C

atom x y z
O1 1.49 0.61 2.29
H2 -2.40 -0.39 -1.96
H3 0.27 -1.96 0.75
H4 1.66 -0.98 -1.20
C5 1.27 -0.39 -0.37
H6 -1.98 1.97 0.04
N7 0.22 -1.06 3.11
H8 -0.75 2.09 -2.77
H9 -1.06 -1.46 -2.35
C10 -1.50 -0.85 -1.56
H11 2.00 -1.90 1.00
H12 0.21 -0.63 4.02
C13 -1.10 1.44 0.41
H14 -0.10 -2.01 3.02
C15 0.97 -0.47 2.14
C16 1.11 -1.28 0.86
H17 -0.41 2.16 0.84
H18 -1.80 -1.51 -0.75
C19 0.14 1.59 -2.38
H20 0.84 2.37 -2.06
H21 0.60 1.04 -3.20
H22 -1.43 0.79 1.23
Si23 -0.30 0.46 -0.96
H24 2.03 0.37 -0.15

SMILES: C[Si](C)(C)CCC(N)=O

atom x y z
C1 -0.69 -0.24 1.25
H2 0.80 2.23 1.10
C3 0.90 -2.03 -3.08
H4 -1.63 -0.91 -1.12
H5 2.59 -0.42 -0.60
H6 2.99 -1.69 -2.71
C7 1.98 -1.53 -2.36
C8 0.17 2.67 1.85
C9 -0.81 1.97 2.45
H10 -1.05 -1.25 1.14
C11 -0.39 -1.82 -2.63
O12 0.31 0.13 0.41
C13 0.47 -0.62 -0.74
N14 -2.26 3.14 4.26
H15 -1.94 0.15 2.83
C16 1.77 -0.82 -1.18
C17 -1.18 0.58 2.19
H18 -1.23 -2.20 -3.19
C19 -0.62 -1.10 -1.46
H20 0.33 3.71 2.13
C21 -1.61 2.63 3.45
H22 1.08 -2.58 -4.00

SMILES: C=C(C#N)/C=C\Oc1ccccc1

atom x y z
C1 -0.68 -0.13 -0.86
H2 -0.79 -1.02 -1.49
H3 -1.47 0.55 -1.19
H4 -0.08 -0.53 2.58
H5 0.91 0.13 1.38
C6 0.62 0.48 -1.10
N7 0.03 -0.29 1.61
C8 1.72 0.97 -1.21
H9 -1.97 -1.03 0.97
H10 2.67 1.41 -1.35
B11 -0.94 -0.53 0.65

SMILES: C#CCBN

atom x y z
C1 -1.21 1.57 1.55
H2 0.93 -1.97 3.30
C3 1.29 -1.18 -3.13
O4 -0.67 -1.29 -1.37
C5 -0.59 0.25 1.09
C6 0.06 0.68 -0.22
H7 -1.38 -0.45 0.85
C8 0.22 -1.57 2.58
O9 1.20 -0.24 -2.05
H10 0.41 -1.09 -3.77
H11 1.06 1.11 -0.06
O12 -0.95 2.26 -1.80
C13 0.14 -0.40 -1.26
C14 -0.84 1.82 -0.70
H15 1.18 0.28 2.40
H16 -2.11 1.45 2.14
O17 -1.56 2.28 0.35
H18 2.19 -0.93 -3.67
H19 -0.49 2.18 2.11
C20 0.35 -0.34 2.09
H21 1.34 -2.20 -2.74
H22 -0.59 -2.22 2.28

SMILES: C=C[C@H]1COC(=O)[C@@H]1C(=O)OC